Relaxed molecules, computed positions (Å). Atoms in the order of the SMILES, hydrogens last

atom,x (Å),y (Å),z (Å)
O1,0.55,-0.11,0.84
C2,-0.32,-0.75,0.30
C3,-0.76,-2.11,0.67
C4,-0.08,-2.89,1.51
C5,1.22,-2.54,2.19
O6,1.67,-3.72,2.80
O7,1.06,-1.57,3.19
O8,-1.03,-0.31,-0.76
C9,-0.75,0.98,-1.23
C10,-1.04,2.09,-0.45
C11,-0.81,3.35,-0.98
C12,-0.31,3.49,-2.28
C13,-0.04,2.37,-3.04
C14,-0.26,1.10,-2.52
H15,-1.67,-2.45,0.21
H16,-0.47,-3.88,1.75
H17,1.94,-2.18,1.45
H18,2.43,-3.48,3.33
H19,0.96,-0.73,2.72
H20,-1.42,1.96,0.55
H21,-1.03,4.23,-0.39
H22,-0.14,4.48,-2.68
H23,0.35,2.47,-4.05
H24,-0.05,0.21,-3.09

Bonds of each atom but hydrogen, with their lengths:
O1: C2 1.21
C2: O1 1.21, C3 1.48, O8 1.35
C3: C2 1.48, C4 1.33, H15 1.07
C4: C3 1.33, C5 1.51, H16 1.09
C5: C4 1.51, O6 1.40, O7 1.40, H17 1.09
O6: C5 1.40, H18 0.96
O7: C5 1.40, H19 0.97
O8: C2 1.35, C9 1.40
C9: O8 1.40, C10 1.39, C14 1.39
C10: C9 1.39, C11 1.39, H20 1.08
C11: C10 1.39, C12 1.40, H21 1.08
C12: C11 1.40, C13 1.38, H22 1.08
C13: C12 1.38, C14 1.39, H23 1.09
C14: C9 1.39, C13 1.39, H24 1.08

Double bonds: O1=C2, C3=C4
Aromatic bonds: C9:C10, C9:C14, C10:C11, C11:C12, C12:C13, C13:C14

C3=C4 Z: C2 and C5 on the same side

SMILES: O=C(/C=C\C(O)O)Oc1ccccc1

---

atom,x (Å),y (Å),z (Å)
C1,0.67,-2.66,3.04
C2,0.36,-1.72,1.97
C3,0.11,-0.94,1.08
C4,-0.20,-0.03,0.03
C5,-1.53,0.21,-0.35
C6,-1.83,1.09,-1.37
C7,-0.81,1.76,-2.05
C8,0.51,1.53,-1.68
C9,1.57,2.21,-2.37
N10,2.42,2.76,-2.93
C11,0.82,0.65,-0.64
H12,0.60,-3.69,2.67
H13,-0.02,-2.55,3.87
H14,1.68,-2.50,3.41
H15,-2.32,-0.31,0.18
H16,-2.86,1.26,-1.65
H17,-1.04,2.45,-2.85
H18,1.85,0.48,-0.37

Bonds of each atom but hydrogen, with their lengths:
C1: C2 1.46, H12 1.10, H13 1.08, H14 1.09
C2: C1 1.46, C3 1.21
C3: C2 1.21, C4 1.42
C4: C3 1.42, C5 1.40, C11 1.40
C5: C4 1.40, C6 1.38, H15 1.08
C6: C5 1.38, C7 1.40, H16 1.08
C7: C6 1.40, C8 1.39, H17 1.08
C8: C7 1.39, C9 1.44, C11 1.40
C9: C8 1.44, N10 1.16
N10: C9 1.16
C11: C4 1.40, C8 1.40, H18 1.08

Triple bonds: C2#C3, C9#N10
Aromatic bonds: C4:C5, C4:C11, C5:C6, C6:C7, C7:C8, C8:C11

SMILES: CC#Cc1cccc(C#N)c1

---

atom,x (Å),y (Å),z (Å)
O1,-2.38,0.54,-0.95
C2,-1.27,1.00,-1.00
C3,-0.10,0.54,-0.22
C4,-0.24,-0.49,0.63
C5,0.81,-1.07,1.47
C6,0.46,-2.09,2.36
C7,1.41,-2.68,3.19
C8,2.71,-2.22,3.12
F9,3.64,-2.77,3.91
C10,3.10,-1.21,2.25
C11,2.14,-0.64,1.43
O12,-0.92,2.04,-1.79
C13,-1.99,2.59,-2.57
C14,-2.21,1.75,-3.81
Cl15,-3.44,2.55,-4.83
H16,0.83,1.06,-0.38
H17,-1.22,-0.93,0.71
H18,-0.57,-2.43,2.40
H19,1.15,-3.46,3.88
H20,4.13,-0.89,2.23
H21,2.44,0.14,0.75
H22,-2.90,2.64,-1.98
H23,-1.66,3.59,-2.84
H24,-2.58,0.77,-3.55
H25,-1.30,1.67,-4.40

Bonds of each atom but hydrogen, with their lengths:
O1: C2 1.20
C2: O1 1.20, C3 1.48, O12 1.35
C3: C2 1.48, C4 1.34, H16 1.08
C4: C3 1.34, C5 1.46, H17 1.08
C5: C4 1.46, C6 1.40, C11 1.40
C6: C5 1.40, C7 1.39, H18 1.09
C7: C6 1.39, C8 1.38, H19 1.07
C8: C7 1.38, F9 1.34, C10 1.39
F9: C8 1.34
C10: C8 1.39, C11 1.39, H20 1.08
C11: C5 1.40, C10 1.39, H21 1.08
O12: C2 1.35, C13 1.43
C13: O12 1.43, C14 1.51, H22 1.09, H23 1.09
C14: C13 1.51, Cl15 1.79, H24 1.08, H25 1.09
Cl15: C14 1.79

Double bonds: O1=C2, C3=C4
Aromatic bonds: C5:C6, C5:C11, C6:C7, C7:C8, C8:C10, C10:C11

C3=C4 E: C2 and C5 on opposite sides

SMILES: O=C(/C=C/c1ccc(F)cc1)OCCCl